# Computed isomers (isolated molecules, 298.15 K)

## C6H9F3OS2 (±0.9 kJ/mol)

isomer: ΔH relative to the lowest isomer listed (kJ/mol)
- CS[C@H]1SCC[C@@H]1OC(F)(F)F: 0.0
- CS[C@H]1SCC[C@H]1OC(F)(F)F: 7.8

## C10H11ClOS (±1 kJ/mol)

- C[S@](=O)c1cccc(/C=C/CCl)c1: 0.0
- C[S@](=O)c1cccc(/C=C\CCl)c1: 4.5

## C10H8BrNO3 (±1 kJ/mol)

- O=C[C@H]1Cc2cncc(C(=O)O)c2[C@@H]1Br: 0.0
- O=C[C@H]1Cc2cncc(C(=O)O)c2[C@H]1Br: 1.0

## C9H12S (±0.8 kJ/mol)

- C#CC[C@H]1CCC=C[C@H]1S: 0.0
- C#CC[C@H]1CCC=C[C@@H]1S: 1.6

## C5H10O3S2 (±0.8 kJ/mol)

- CS(=O)(=O)[C@H]1CO[C@H](S)C1: 0.0
- CS(=O)(=O)[C@H]1CO[C@@H](S)C1: 2.6

## C7H7BN4O3S (±3 kJ/mol)

- O=C(Nc1csc(B(O)O)n1)c1cn[nH]c1: 0.0
- OB(O)[C@H](c1cncc(S)c1)c1nnon1: 277.3

## C6H13N3O4 (±1 kJ/mol)

- CCO[C@@]1([N+](=O)[O-])CN[C@@H](O)NC1: 0.0
- CCO[C@@]1([N+](=O)[O-])CN[C@H](O)NC1: 5.0

## C11H12O (±0.9 kJ/mol)

- C=CC/C=C/c1cccc(O)c1: 0.0
- C=CC/C=C\c1cccc(O)c1: 4.1